Enthalpies of homolysis of CC=CC(=O)O (computed, isolated molecules, 298.15 K, ±0.4 kcal/mol):

| bond | radicals formed | enthalpy of homolysis (kcal/mol) |
| --- | --- | --- |
| C-H | [CH2]C=CC(=O)O + hydrogen atom, [H] | 85.9 |
| C-C | methyl radical, [CH3] + [CH]=CC(=O)O | 104.0 |
| C-C | [CH]=CC + O=[C]O | 105.8 |
| C-O | CC=C[C]=O + hydroxyl radical, [OH] | 108.5 |
| C-H | C[C]=CC(=O)O + hydrogen atom, [H] | 108.6 |
| O-H | CC=CC([O])=O + hydrogen atom, [H] | 109.5 |
| C-H | CC=[C]C(=O)O + hydrogen atom, [H] | 113.0 |